Computed conformers of C=C(/C=C/C=O)CC (isolated molecules, atoms numbered as in the SMILES, hydrogens last, ±0.004 eV):

conformer,shape,ΔE (eV)
1,C1-C2-C3-C4 -180°; C3-C4-C5-O6 -180°; C1-C2-C7-C8 0°,0.000
2,C1-C2-C3-C4 177°; C3-C4-C5-O6 -180°; C1-C2-C7-C8 103°,0.013
3,C1-C2-C3-C4 180°; C3-C4-C5-O6 0°; C1-C2-C7-C8 0°,0.087
4,C1-C2-C3-C4 177°; C3-C4-C5-O6 0°; C1-C2-C7-C8 103°,0.102
5,C1-C2-C3-C4 -32°; C3-C4-C5-O6 -179°; C1-C2-C7-C8 115°,0.124

18
C=C(/C=C/C=O)CC conformer 1, 0.000 eV
C -1.9934 -0.2382 0.0306
C -0.6604 -0.0831 0.0069
C -0.0484 0.8237 0.9722
C 1.2635 1.0971 1.0792
C 1.7345 2.0359 2.0979
O 2.8966 2.3401 2.2591
C 0.2433 -0.7955 -0.9626
C -0.4574 -1.7271 -1.9373
H -2.5955 0.2994 0.7501
H -2.5086 -0.8915 -0.6566
H -0.7283 1.3175 1.6606
H 2.0124 0.6527 0.4380
H 0.9431 2.4706 2.7358
H 0.8099 -0.0434 -1.5177
H 0.9843 -1.3568 -0.3876
H 0.2697 -2.1959 -2.5973
H -1.1723 -1.1873 -2.5571
H -0.9929 -2.5181 -1.4140

18
C=C(/C=C/C=O)CC conformer 2, 0.013 eV
C -0.4528 -0.7677 -2.1397
C 0.0003 -0.4117 -0.9269
C -0.7749 -0.7863 0.2495
C -0.4389 -0.5603 1.5315
C -1.3207 -1.0142 2.6073
O -1.0977 -0.8506 3.7873
C 1.2709 0.3747 -0.7583
C 1.0112 1.8490 -0.4491
H 0.0967 -0.5227 -3.0378
H -1.3798 -1.3130 -2.2531
H -1.7081 -1.3082 0.0564
H 0.4693 -0.0502 1.8228
H -2.2371 -1.5336 2.2717
H 1.8539 0.2936 -1.6754
H 1.8720 -0.0693 0.0375
H 1.9496 2.3854 -0.3186
H 0.4616 2.3160 -1.2650
H 0.4245 1.9691 0.4598

18
C=C(/C=C/C=O)CC conformer 3, 0.087 eV
C -0.4709 0.8415 -1.7626
C -0.1585 0.2831 -0.5819
C 0.3461 -1.0840 -0.5776
C 0.7045 -1.7873 0.5107
C 1.2052 -3.1677 0.3881
O 1.3263 -3.7626 -0.6618
C -0.3018 0.9950 0.7360
C -0.8308 2.4171 0.6514
H -0.8470 1.8501 -1.8412
H -0.3503 0.2825 -2.6802
H 0.4424 -1.5762 -1.5395
H 0.6410 -1.3721 1.5078
H 1.4781 -3.6609 1.3359
H -0.9577 0.3990 1.3762
H 0.6723 0.9963 1.2322
H -0.9022 2.8517 1.6466
H -1.8232 2.4445 0.2033
H -0.1734 3.0501 0.0569

18
C=C(/C=C/C=O)CC conformer 4, 0.102 eV
C 2.2830 -0.4028 0.0118
C 1.0137 0.0372 0.0151
C 0.1001 -0.4784 1.0252
C -1.1797 -0.1054 1.2010
C -1.9971 -0.6918 2.2777
O -1.5994 -1.5253 3.0638
C 0.5208 1.0221 -1.0093
C -0.3157 0.3570 -2.1026
H 3.0017 -0.0382 -0.7090
H 2.6221 -1.1329 0.7337
H 0.4937 -1.2250 1.7070
H -1.6544 0.6336 0.5685
H -3.0350 -0.3243 2.3415
H -0.0643 1.8023 -0.5185
H 1.3818 1.5134 -1.4620
H -0.6722 1.0951 -2.8194
H -1.1800 -0.1571 -1.6858
H 0.2810 -0.3794 -2.6389